## Proton affinities of O=C(Nc1cccc(B(O)O)c1)NC12CCCSC1CCC2, calculated (gas phase, 298.15 K, ±3 kJ/mol)

ion formed: atom, proton affinity (kJ/mol)
OB(O)c1cccc(NC(=[OH+])NC23CCCSC2CCC3)c1: O, 937.4
O=C(Nc1cccc(B(O)O)c1)NC12CCC[SH+]C1CCC2: S, 867.9
O=C(Nc1cccc(B(O)[OH2+])c1)NC12CCCSC1CCC2: O, 794.4